Conformers of N#CC/C=C/OCc1ccccc1, calculated (gas phase, atoms numbered as in the SMILES, hydrogens last, ±0.1 kcal/mol)

| conformer | shape | relative energy (kcal/mol) |
| --- | --- | --- |
| 1 | C2-C3-C4-C5 0°; C4-C5-O6-C7 3°; C5-O6-C7-C8 -73°; O6-C7-C8-C9 -34° | 0.00 |
| 2 | C2-C3-C4-C5 -120°; C4-C5-O6-C7 1°; C5-O6-C7-C8 -72°; O6-C7-C8-C9 145° | 0.35 |
| 3 | C2-C3-C4-C5 -121°; C4-C5-O6-C7 -1°; C5-O6-C7-C8 -180°; O6-C7-C8-C9 -87° | 0.45 |
| 4 | C2-C3-C4-C5 -1°; C4-C5-O6-C7 169°; C5-O6-C7-C8 -68°; O6-C7-C8-C9 139° | 0.99 |
| 5 | C2-C3-C4-C5 0°; C4-C5-O6-C7 -162°; C5-O6-C7-C8 71°; O6-C7-C8-C9 -126° | 1.00 |